Conformers, calculated (isolated molecules, atoms numbered as in the SMILES, hydrogens last, ±0.004 eV)

O[C@@H](c1nnc2c(n1)OCCCN2)c1ncno1:

| conformer | shape | ΔE (eV) |
| --- | --- | --- |
| 1 | H19-O1-C2-C3 -7°; O1-C2-C3-N4 3°; O1-C2-C14-N15 108°; hydrogen bond O1-H···N4 1.99 Å | 0.000 |
| 2 | H19-O1-C2-C3 -33°; O1-C2-C3-N4 -156°; O1-C2-C14-N15 -93°; hydrogen bond O1-H···N8 2.13 Å | 0.032 |
| 3 | H19-O1-C2-C3 -26°; O1-C2-C3-N4 -160°; O1-C2-C14-N15 113°; hydrogen bond O1-H···N8 2.08 Å | 0.041 |
| 4 | H19-O1-C2-C3 -26°; O1-C2-C3-N4 -162°; O1-C2-C14-N15 109°; hydrogen bond O1-H···N8 2.07 Å | 0.041 |

O[C@@H](c1nncc2sncc12)[C@@H]1CNC[C@@H]2CC[C@@H]2O1:

| conformer | shape | ΔE (eV) |
| --- | --- | --- |
| 1 | H21-O1-C2-C3 -14°; O1-C2-C3-N4 18°; O1-C2-C12-C13 -69°; hydrogen bond O1-H···N4 1.96 Å | 0.000 |
| 2 | H21-O1-C2-C3 -167°; O1-C2-C3-N4 -143°; O1-C2-C12-C13 170°; hydrogen bond O1-H···O20 2.08 Å | 0.031 |
| 3 | H21-O1-C2-C3 -157°; O1-C2-C3-N4 -148°; O1-C2-C12-C13 58°; hydrogen bond O1-H···N14 1.89 Å | 0.051 |
| 4 | H21-O1-C2-C3 -80°; O1-C2-C3-N4 141°; O1-C2-C12-C13 67°; hydrogen bond O1-H···O20 2.13 Å | 0.068 |
| 5 | H21-O1-C2-C3 -160°; O1-C2-C3-N4 135°; O1-C2-C12-C13 160°; hydrogen bond O1-H···O20 1.96 Å | 0.100 |

O[C@@H](c1nncc2sncc12)[C@@H]1CNC[C@@H]2CC[C@H]2O1:

| conformer | shape | ΔE (eV) |
| --- | --- | --- |
| 1 | H21-O1-C2-C3 -160°; O1-C2-C3-N4 -156°; O1-C2-C12-C13 63°; hydrogen bond O1-H···N14 1.90 Å | 0.000 |
| 2 | H21-O1-C2-C3 -164°; O1-C2-C3-N4 -144°; O1-C2-C12-C13 169°; hydrogen bond O1-H···O20 2.01 Å | 0.030 |
| 3 | H21-O1-C2-C3 -13°; O1-C2-C3-N4 10°; O1-C2-C12-C13 50°; hydrogen bond O1-H···N4 1.96 Å | 0.071 |
| 4 | H21-O1-C2-C3 -160°; O1-C2-C3-N4 -144°; O1-C2-C12-C13 -177°; hydrogen bond O1-H···O20 2.14 Å | 0.087 |
| 5 | H21-O1-C2-C3 -15°; O1-C2-C3-N4 21°; O1-C2-C12-C13 -64°; hydrogen bond O1-H···N4 1.98 Å | 0.104 |

O[C@@H](c1nncc2sncc12)[C@@H]1CNC[C@H]2CC[C@H]2O1:

| conformer | shape | ΔE (eV) |
| --- | --- | --- |
| 1 | H21-O1-C2-C3 -162°; O1-C2-C3-N4 -171°; O1-C2-C12-C13 58°; hydrogen bond O1-H···N14 1.90 Å | 0.000 |
| 2 | H21-O1-C2-C3 -14°; O1-C2-C3-N4 17°; O1-C2-C12-C13 -66°; hydrogen bond O1-H···N4 1.96 Å | 0.011 |
| 3 | H21-O1-C2-C3 -42°; O1-C2-C3-N4 43°; O1-C2-C12-C13 179°; hydrogen bond O1-H···N4 2.20 Å | 0.043 |
| 4 | H21-O1-C2-C3 -160°; O1-C2-C3-N4 130°; O1-C2-C12-C13 164°; hydrogen bond O1-H···O20 1.96 Å | 0.103 |

O[C@@H](c1nncs1)[C@@]12CCCC[C@@H]1SCCC2:

| conformer | shape | ΔE (eV) |
| --- | --- | --- |
| 1 | H18-O1-C2-C3 -23°; O1-C2-C3-N4 26°; O1-C2-C8-C9 -61°; C2 on C8 equatorial; C17 on C8 axial; S14 on C13 equatorial; C2 on C8 axial; C9 on C8 equatorial; C12 on C13 axial; hydrogen bond O1-H···N4 2.11 Å | 0.000 |
| 2 | H18-O1-C2-C3 70°; O1-C2-C3-N4 -154°; O1-C2-C8-C9 61°; C2 on C8 axial; C17 on C8 equatorial; S14 on C13 axial; C2 on C8 equatorial; C9 on C8 axial; C12 on C13 equatorial | 0.084 |
| 3 | H18-O1-C2-C3 -82°; O1-C2-C3-N4 70°; O1-C2-C8-C9 175°; C2 on C8 equatorial; C17 on C8 axial; S14 on C13 equatorial; C2 on C8 axial; C9 on C8 equatorial; C12 on C13 axial | 0.091 |
| 4 | H18-O1-C2-C3 -27°; O1-C2-C3-N4 34°; O1-C2-C8-C9 70°; C2 on C8 equatorial; C17 on C8 axial; S14 on C13 equatorial; C2 on C8 axial; C9 on C8 equatorial; C12 on C13 axial; hydrogen bond O1-H···N4 2.20 Å | 0.194 |

O[C@@H](c1nncs1)[C@@]12CCCC[C@H]1SCCC2:

| conformer | shape | ΔE (eV) |
| --- | --- | --- |
| 1 | H18-O1-C2-C3 80°; O1-C2-C3-N4 -154°; O1-C2-C8-C9 -64°; C2 on C8 axial; C17 on C8 equatorial; S14 on C13 equatorial; C2 on C8 axial; C9 on C8 equatorial; C12 on C13 equatorial | 0.000 |
| 2 | H18-O1-C2-C3 -28°; O1-C2-C3-N4 34°; O1-C2-C8-C9 -60°; C2 on C8 axial; C17 on C8 equatorial; S14 on C13 equatorial; C2 on C8 axial; C9 on C8 equatorial; C12 on C13 equatorial; hydrogen bond O1-H···N4 2.14 Å | 0.035 |
| 3 | H18-O1-C2-C3 -31°; O1-C2-C3-N4 37°; O1-C2-C8-C9 66°; C2 on C8 axial; C17 on C8 equatorial; S14 on C13 equatorial; C2 on C8 axial; C9 on C8 equatorial; C12 on C13 equatorial; hydrogen bond O1-H···N4 2.21 Å | 0.100 |
| 4 | H18-O1-C2-C3 -40°; O1-C2-C3-N4 51°; O1-C2-C8-C9 61° | 0.196 |